**Isomers, calculated (gas phase, 298.15 K)**

C10H12N2 (±0.5 kcal/mol)

isomer	ΔH relative to the lowest isomer listed (kcal/mol)
Cc1ccc2c(CN)c[nH]c2c1	0.0
CC(C)(C)c1cc(C#N)ccn1	6.0
CC(C)(C)c1cccc(C#N)n1	6.2
CC(C)(C)c1ccncc1C#N	8.1
c1cnc2c(n1)C[C@@H]1CC[C@@H]1C2	19.5
CC#Cc1nccc(C(C)C)n1	38.5
c1nc(C2CC2)cnc1C1CC1	44.5
NCC=C=CCc1ccncc1	47.1

C14H30BNO2S3Si (±0.3 kcal/mol)

isomer	ΔH relative to the lowest isomer listed (kcal/mol)
CN[C@H](OB(O)[C@H]1CSCS[C@H]1C[C@@H]1CCSC1)[Si](C)(C)C	0.0
CN[C@H](OB(O)[C@H]1CSCS[C@@H]1C[C@H]1CCSC1)[Si](C)(C)C	1.2
CN[C@H](OB(O)[C@H]1CSCS[C@@H]1C[C@@H]1CCSC1)[Si](C)(C)C	3.4

C7H9NO (±0.19 kcal/mol)

isomer	ΔH relative to the lowest isomer listed (kcal/mol)
C=C(/C=C/CC#N)OC	0.0
C=C(/C=C\CC#N)OC	2.9

C13H12O3 (±0.3 kcal/mol)

isomer	ΔH relative to the lowest isomer listed (kcal/mol)
C=C/C=C(\Cc1ccccc1)C(=O)C(=O)O	0.0
C=C/C=C(/Cc1ccccc1)C(=O)C(=O)O	2.2

C13H21ClF3N3O2SSi (±0.3 kcal/mol)

isomer	ΔH relative to the lowest isomer listed (kcal/mol)
CC[C@](S)(OC(F)(F)F)[C@](C)(C[Si](C)(C)C)c1nc(O)nc(Cl)n1	0.0
CC[C@](S)(OC(F)(F)F)[C@@](C)(C[Si](C)(C)C)c1nc(O)nc(Cl)n1	1.0

C10H16 (±0.5 kcal/mol)

isomer	ΔH relative to the lowest isomer listed (kcal/mol)
C/C=C/C=C/C=C/C(C)C	0.0
C=C/C=C/C=C/C(C)(C)C	0.5
CC(C)/C=C/C=C/C1CC1	13.3
CC#CC/C=C/C(C)(C)C	17.7
CC(C)(C)C=C=CC1CC1	25.4
CC(C)C=C=CC1CCC1	25.8

C14H15N5O4S (±0.3 kcal/mol)

isomer	ΔH relative to the lowest isomer listed (kcal/mol)
O=C(OC/C(=N\c1cnccn1)c1conn1)[C@H]1CCCOSC1	0.0
O=C(OC/C(=N/c1cnccn1)c1conn1)[C@H]1CCCOSC1	1.7

C9H17NO3S (±0.2 kcal/mol)

isomer	ΔH relative to the lowest isomer listed (kcal/mol)
NS(=O)(=O)[C@H]1CCCC[C@H]2OCC[C@@H]21	0.0
NS(=O)(=O)[C@H]1CCCC[C@@H]2OCC[C@H]12	0.1
NS(=O)(=O)[C@H]1CCCC[C@H]2OCC[C@H]21	0.1
NS(=O)(=O)[C@H]1CCCC[C@@H]2OCC[C@@H]12	2.8